# (ZnO)3 clusters (from a machine-learned potential, ±0.05 eV), computed

| isomer | shape | neighbours per atom | relative energy (eV) |
| --- | --- | --- | --- |
| A | flat | 2.0 | 0.0 |
| B | flat | 1.7 | 2.4 |
| C | flat | 2.0 | 3.6 |
| D | flattened | 1.7 | 3.6 |
| E | compact | 2.0 | 3.7 |
| F | flat | 2.0 | 4.0 |

Isomer A (Å):
atom,x,y,z
Zn,0.905,0.066,1.880
O,0.386,1.720,2.384
Zn,-0.929,1.822,1.151
O,-1.779,0.982,-0.202
Zn,-0.753,-0.500,-0.098
O,0.616,-1.314,0.751

Neighbours:
O: 3 with 2 Zn
Zn: 3 with 2 O

Isomer B (Å):
atom,x,y,z
Zn,-0.929,-0.005,-0.319
O,0.413,2.581,-4.243
Zn,-1.754,-1.368,2.440
O,-0.050,0.070,-1.832
O,-1.816,-0.092,1.183
Zn,0.149,1.341,-2.999

Neighbours:
O: 2 with 2 Zn, 1 with 1 Zn
Zn: 2 with 2 O, 1 with 1 O

Isomer C (Å):
Zn (-0.40, -0.22, -0.10); O (-0.33, -1.29, 1.49); Zn (-1.83, -0.51, 2.12); O (0.44, 0.08, -1.64); O (-2.05, 0.59, 0.70); Zn (-0.14, 1.34, -2.77)

Neighbours:
O: 3 with 2 Zn
Zn: 1 with 3 O, 1 with 2 O, 1 with 1 O